Computed bond strengths of CSCC(C)(C)C(C)(C)C (gas phase, 298.15 K, ±2 kJ/mol)

bond: radicals formed | bond dissociation enthalpy (kJ/mol)
C-H: [CH2]C(C)(C)C(C)(C)CSC + hydrogen atom, [H] | 424.1
C-H: [CH2]C(C)(CSC)C(C)(C)C + hydrogen atom, [H] | 423.2
C-H: [CH2]SCC(C)(C)C(C)(C)C + hydrogen atom, [H] | 390.2
C-H: CS[CH]C(C)(C)C(C)(C)C + hydrogen atom, [H] | 382.1
C-C: CSCC(C)(C)[C](C)C + methyl radical, [CH3] | 348.1
C-C: CSC[C](C)C(C)(C)C + methyl radical, [CH3] | 340.2
C-C: CSC[C](C)C + tert-butyl radical, C[C](C)C | 318.7
C-C: [CH2]SC + C[C](C)C(C)(C)C | 316.0
C-S: methyl radical, [CH3] + CC(C)(C)C(C)(C)C[S] | 302.1
C-S: C[S] + [CH2]C(C)(C)C(C)(C)C | 299.0